# Computed conformers (isolated molecules, atoms numbered as in the SMILES, hydrogens last, from a machine-learned potential, ±0.1 kcal/mol)

## CC(=O)[C@H]1SCC[C@@H]2S[C@H]21

conformer: shape | ΔE (kcal/mol)
1: C1-C2-C4-S5 153°; C2 on C4 axial; S9 on C8 equatorial; S9 on C10 equatorial | 0.00
2: C1-C2-C4-S5 157° | 3.08
3: C1-C2-C4-S5 -64° | 3.91
4: C1-C2-C4-S5 -20° | 5.03

## CC(=O)[C@H]1SCC[C@@H]2S[C@@H]21

1: C1-C2-C4-S5 83° | 0.00
2: C1-C2-C4-S5 72° | 0.75
3: C1-C2-C4-S5 73° | 1.52
4: C1-C2-C4-S5 -52° | 2.84
5: C1-C2-C4-S5 -67° | 4.27

## CC(=O)C1SCCCS1

1: C1-C2-C4-S5 -142°; C2 on C4 axial | 0.00
2: C1-C2-C4-S5 -70°; C2 on C4 equatorial | 2.48
3: C1-C2-C4-S5 -71°; C2 on C4 equatorial | 2.90
4: C1-C2-C4-S5 -65° | 4.72
5: C1-C2-C4-S5 -163° | 5.59

## CC(=O)[C@H]1SCCc2nccnc2S1

1: C1-C2-C4-S5 162° | 0.00
2: C1-C2-C4-S5 87° | 0.76
3: C1-C2-C4-S5 151° | 2.32
4: C1-C2-C4-S5 -64° | 2.53

## CC(=O)[C@H]1SCN[C@]2(C(=O)[C@H]3CCc4ccccc4C3)OC[C@@H]12

1: C1-C2-C4-S5 15°; N7-C8-C9-O10 128°; C8-C9-C11-C12 115° | 0.00
2: C1-C2-C4-S5 25°; N7-C8-C9-O10 72°; C8-C9-C11-C12 66°; C2 on C4 axial; C9 on C8 axial; O21 on C8 equatorial; C22 on C23 equatorial | 0.29
3: C1-C2-C4-S5 22°; N7-C8-C9-O10 74°; C8-C9-C11-C12 55°; C2 on C4 axial; C9 on C8 axial; O21 on C8 equatorial; C22 on C23 equatorial | 3.04
4: C1-C2-C4-S5 13°; N7-C8-C9-O10 151°; C8-C9-C11-C12 174° | 3.65
5: C1-C2-C4-S5 165°; N7-C8-C9-O10 150°; C8-C9-C11-C12 165°; C2 on C4 axial; C9 on C8 axial; O21 on C8 equatorial; C22 on C23 equatorial | 4.28

## CC(=O)[C@H]1SCN[C@]2(C(=O)[C@@H]3CCc4ccccc4C3)OC[C@@H]12

1: C1-C2-C4-S5 16°; N7-C8-C9-O10 124°; C8-C9-C11-C12 -115° | 0.00
2: C1-C2-C4-S5 16°; N7-C8-C9-O10 124°; C8-C9-C11-C12 -120° | 0.05
3: C1-C2-C4-S5 165°; N7-C8-C9-O10 150°; C8-C9-C11-C12 -63°; C2 on C4 axial; C9 on C8 axial; O21 on C8 equatorial; C22 on C23 equatorial | 2.37
4: C1-C2-C4-S5 15°; N7-C8-C9-O10 139°; C8-C9-C11-C12 -135° | 3.30
5: C1-C2-C4-S5 15°; N7-C8-C9-O10 139°; C8-C9-C11-C12 88° | 5.36